Reaction enthalpies from bond strengths, computed (gas phase, 298.15 K, bond dissociation enthalpies in kJ/mol, machine-learned potential, ±3 kJ/mol)

CC(=O)Nc1cc([N+](=O)[O-])ccn1 + CCl -> CC(=O)Nc1nccc([N+](=O)[O-])c1C + Cl; broken C-H in CC(=O)Nc1cc([N+](=O)[O-])ccn1 489, C-Cl in CCl 350; formed C-C in CC(=O)Nc1nccc([N+](=O)[O-])c1C 429, H-Cl in Cl 431; ΔH 839 - 860 = -21 kJ/mol

CC(=O)Nc1ccnc(C(C)=O)c1 + Cl -> CC(=O)Nc1ccnc(C(=O)CCl)c1 + [H][H]; broken C-H in CC(=O)Nc1ccnc(C(C)=O)c1 400, Cl-H in Cl 431; formed C-Cl in CC(=O)Nc1ccnc(C(=O)CCl)c1 313, H-H in [H][H] 435; ΔH 831 - 748 = 83 kJ/mol

CC(=O)Nc1ccnc(C(F)(F)F)c1 + S -> CC(=O)NS + FC(F)(F)c1ccccn1; broken N-C in CC(=O)Nc1ccnc(C(F)(F)F)c1 466, S-H in S 380; formed N-S in CC(=O)NS 304, C-H in FC(F)(F)c1ccccn1 472; ΔH 846 - 776 = 70 kJ/mol